Calculated conformers (isolated molecules, atoms numbered as in the SMILES, hydrogens last, ±0.4 kJ/mol):

C=C[C@@H]1CCN(OC)C1

conformer	shape	energy above the lowest (kJ/mol)
1	C1-C2-C3-C4 -125°; C5-N6-O7-C8 -126°	0.0
2	C1-C2-C3-C4 -123°; C5-N6-O7-C8 128°	0.2
3	C1-C2-C3-C4 -122°; C5-N6-O7-C8 124°	1.8
4	C1-C2-C3-C4 126°; C5-N6-O7-C8 -127°	4.8
5	C1-C2-C3-C4 -10°; C5-N6-O7-C8 -127°	5.4

N#Cc1ccc(CC(=O)c2ccccc2)c2c1CCCN2

conformer	shape	energy above the lowest (kJ/mol)
1	C5-C6-C7-C8 107°; C6-C7-C8-O9 92°; C7-C8-C10-C11 169°; hydrogen bond N21-H···O9 1.99 Å	0.0
2	C5-C6-C7-C8 109°; C6-C7-C8-O9 93°; C7-C8-C10-C11 175°; hydrogen bond N21-H···O9 1.98 Å	0.0
3	C5-C6-C7-C8 110°; C6-C7-C8-O9 92°; C7-C8-C10-C11 -4°; hydrogen bond N21-H···O9 1.97 Å	2.2
4	C5-C6-C7-C8 107°; C6-C7-C8-O9 91°; C7-C8-C10-C11 172°; hydrogen bond N21-H···O9 1.98 Å	2.2
5	C5-C6-C7-C8 110°; C6-C7-C8-O9 90°; C7-C8-C10-C11 -179°; hydrogen bond N21-H···O9 1.96 Å	2.3

FC[C@@H](Cl)COc1ccccc1

conformer	shape	energy above the lowest (kJ/mol)
1	F1-C2-C3-Cl4 -64°; C2-C3-C5-O6 65°; C3-C5-O6-C7 -180°; C5-O6-C7-C8 1°	0.0
2	F1-C2-C3-Cl4 176°; C2-C3-C5-O6 -56°; C3-C5-O6-C7 -180°; C5-O6-C7-C8 -2°	0.3
3	F1-C2-C3-Cl4 177°; C2-C3-C5-O6 173°; C3-C5-O6-C7 179°; C5-O6-C7-C8 3°	1.8
4	F1-C2-C3-Cl4 -65°; C2-C3-C5-O6 63°; C3-C5-O6-C7 79°; C5-O6-C7-C8 3°	2.0
5	F1-C2-C3-Cl4 70°; C2-C3-C5-O6 -51°; C3-C5-O6-C7 -179°; C5-O6-C7-C8 180°	5.7

C=C[C@@H](O/C=C\OC)C(F)F

conformer	shape	energy above the lowest (kJ/mol)
1	C1-C2-C3-O4 3°; C2-C3-O4-C5 -147°; C3-O4-C5-C6 161°; C5-C6-O7-C8 167°; C2-C3-C9-F10 58°	0.0
2	C1-C2-C3-O4 -10°; C2-C3-O4-C5 -74°; C3-O4-C5-C6 -6°; C5-C6-O7-C8 140°; C2-C3-C9-F10 62°	0.4
3	C1-C2-C3-O4 129°; C2-C3-O4-C5 -158°; C3-O4-C5-C6 -5°; C5-C6-O7-C8 161°; C2-C3-C9-F10 -49°	1.4
4	C1-C2-C3-O4 7°; C2-C3-O4-C5 -157°; C3-O4-C5-C6 -5°; C5-C6-O7-C8 160°; C2-C3-C9-F10 66°	1.4
5	C1-C2-C3-O4 -2°; C2-C3-O4-C5 -79°; C3-O4-C5-C6 156°; C5-C6-O7-C8 14°; C2-C3-C9-F10 62°	3.1